Computed enthalpies of isomers (gas phase, 298.15 K, machine-learned potential, ±1 kJ/mol):

C5H10BrN:

isomer: ΔH relative to the lowest isomer listed (kJ/mol)
- CN(C)/C=C\CBr: 15.9
- CN(C)/C=C/CBr: 0.0

C6H6F3NO3:

- COC(=O)/N=C\C=C\OC(F)(F)F: 8.5
- COC(=O)/N=C\C=C/OC(F)(F)F: 11.1
- COC(=O)/N=C/C=C\OC(F)(F)F: 3.9
- COC(=O)/N=C/C=C/OC(F)(F)F: 0.0

C13H14O:

- C=C(C)/C=C\c1cccc(C(C)=O)c1: 23.6
- C=C(C)/C=C/c1cccc(C(C)=O)c1: 0.0